Calculated enthalpies of homolysis (isolated molecules, 298.15 K, machine-learned potential, ±0.6 kcal/mol)

**CCc1cc2ccc(Br)cc2o1**

bond,radicals formed,enthalpy of homolysis (kcal/mol)
C-C,[CH3] + [CH2]c1cc2ccc(Br)cc2o1,74.5
C-C,[CH2]C + Brc1ccc2c[c]oc2c1,112.7
C-Br,CCc1cc2cc[c]cc2o1 + [Br],82.0
C-H,[CH2]Cc1cc2ccc(Br)cc2o1 + [H],102.4
C-H,C[CH]c1cc2ccc(Br)cc2o1 + [H],84.0
C-H,CCc1[c]c2ccc(Br)cc2o1 + [H],120.3
C-H,CCc1cc2[c]cc(Br)cc2o1 + [H],113.5
C-H,CCc1cc2c[c]c(Br)cc2o1 + [H],114.4
C-H,CCc1cc2ccc(Br)[c]c2o1 + [H],116.2

**CCc1ccnc(OC2CCCC3CCCCCC32)n1**

bond,radicals formed,enthalpy of homolysis (kcal/mol)
C-C,[CH3] + [CH2]c1ccnc(OC2CCCC3CCCCCC32)n1,80.6
C-C,[CH2]C + [c]1ccnc(OC2CCCC3CCCCCC32)n1,98.9
C-O,CCc1ccn[c]n1 + [O]C1CCCC2CCCCCC12,107.8
C-O,CCc1ccnc([O])n1 + [CH]1CCCC2CCCCCC12,83.6
C-H,[CH2]Cc1ccnc(OC2CCCC3CCCCCC32)n1 + [H],101.9
C-H,C[CH]c1ccnc(OC2CCCC3CCCCCC32)n1 + [H],88.3
C-H,CCc1[c]cnc(OC2CCCC3CCCCCC32)n1 + [H],115.5
C-H,CCc1c[c]nc(OC2CCCC3CCCCCC32)n1 + [H],106.6
C-H,CCc1ccnc(O[C]2CCCC3CCCCCC23)n1 + [H],99.9
C-H,CCc1ccnc(OC2[CH]CCC3CCCCCC32)n1 + [H],100.1
C-H,CCc1ccnc(OC2C[CH]CC3CCCCCC32)n1 + [H],98.8
C-H,CCc1ccnc(OC2CC[CH]C3CCCCCC32)n1 + [H],98.7
C-H,CCc1ccnc(OC2CCC[C]3CCCCCC32)n1 + [H],94.4
C-H,CCc1ccnc(OC2CCCC3[CH]CCCCC32)n1 + [H],95.5
C-H,CCc1ccnc(OC2CCCC3C[CH]CCCC32)n1 + [H],95.4
C-H,CCc1ccnc(OC2CCCC3CC[CH]CCC32)n1 + [H],98.0
C-H,CCc1ccnc(OC2CCCC3CCC[CH]CC32)n1 + [H],98.2
C-H,CCc1ccnc(OC2CCCC3CCCC[CH]C32)n1 + [H],96.2
C-H,CCc1ccnc(OC2CCCC3CCCCC[C]32)n1 + [H],95.5

**C#CCC(C)(C)F**

bond,radicals formed,enthalpy of homolysis (kcal/mol)
C-C,[C]#C + [CH2]C(C)(C)F,126.8
C-C,C#C[CH2] + C[C](C)F,79.6
C-C,C#CC[C](C)F + [CH3],92.5
C-F,C#CC[C](C)C + [F],117.2
C-H,[C]#CCC(C)(C)F + [H],133.4
C-H,C#C[CH]C(C)(C)F + [H],90.9
C-H,C#CCC([CH2])(C)F + [H],103.6

**COC(=O)N1CCN(C(C)C)CC1**

bond,radicals formed,enthalpy of homolysis (kcal/mol)
C-O,[CH3] + CC(C)N1CCN(C([O])=O)CC1,85.0
C-O,C[O] + CC(C)N1CCN([C]=O)CC1,97.7
C-N,CO[C]=O + CC(C)N1CC[N]CC1,97.6
C-N,COC(=O)N1CC[N]CC1 + C[CH]C,78.9
C-C,C[CH]N1CCN(C(=O)OC)CC1 + [CH3],81.4
C-H,[CH2]OC(=O)N1CCN(C(C)C)CC1 + [H],99.0
C-H,COC(=O)N1[CH]CN(C(C)C)CC1 + [H],94.4
C-H,COC(=O)N1C[CH]N(C(C)C)CC1 + [H],92.1
C-H,COC(=O)N1CCN([C](C)C)CC1 + [H],92.4
C-H,[CH2]C(C)N1CCN(C(=O)OC)CC1 + [H],101.4

**CSc1cccc(C(=O)CC=O)c1**

bond,radicals formed,enthalpy of homolysis (kcal/mol)
C-S,[CH3] + O=CCC(=O)c1cccc([S])c1,69.2
C-S,C[S] + O=CCC(=O)c1c[c]ccc1,87.2
C-C,CSc1c[c]ccc1 + O=[C]CC=O,99.3
C-C,CSc1cccc([C]=O)c1 + [CH2]C=O,76.0
C-C,[CH2]C(=O)c1cccc(SC)c1 + [CH]=O,76.6
C-H,[CH2]Sc1cccc(C(=O)CC=O)c1 + [H],94.9
C-H,CSc1[c]ccc(C(=O)CC=O)c1 + [H],113.4
C-H,CSc1c[c]cc(C(=O)CC=O)c1 + [H],112.8
C-H,CSc1cc[c]c(C(=O)CC=O)c1 + [H],113.1
C-H,CSc1cccc(C(=O)[CH]C=O)c1 + [H],90.1
C-H,CSc1cccc(C(=O)C[C]=O)c1 + [H],90.8
C-H,CSc1[c]c(C(=O)CC=O)ccc1 + [H],111.6

**CC(=O)c1cccc(OCC(C)(C)C)c1**

bond,radicals formed,enthalpy of homolysis (kcal/mol)
C-C,[CH3] + CC(C)(C)COc1cccc([C]=O)c1,85.1
C-C,C[C]=O + CC(C)(C)COc1c[c]ccc1,98.3
C-O,CC(=O)c1c[c]ccc1 + CC(C)(C)C[O],102.4
C-O,CC(=O)c1cccc([O])c1 + [CH2]C(C)(C)C,70.1
C-C,[CH2]Oc1cccc(C(C)=O)c1 + C[C](C)C,87.0
C-C,C[C](C)COc1cccc(C(C)=O)c1 + [CH3],88.6
C-H,[CH2]C(=O)c1cccc(OCC(C)(C)C)c1 + [H],96.7
C-H,CC(=O)c1[c]ccc(OCC(C)(C)C)c1 + [H],112.9
C-H,CC(=O)c1c[c]cc(OCC(C)(C)C)c1 + [H],112.8
C-H,CC(=O)c1cc[c]c(OCC(C)(C)C)c1 + [H],113.5
C-H,CC(=O)c1cccc(O[CH]C(C)(C)C)c1 + [H],97.6
C-H,[CH2]C(C)(C)COc1cccc(C(C)=O)c1 + [H],102.7
C-H,CC(=O)c1[c]c(OCC(C)(C)C)ccc1 + [H],112.6